**Tautomers, computed (isolated molecules, 298.15 K, from a machine-learned potential, ±1.5 kJ/mol)**

tautomer A: tautomer B | ΔH (A to B) (kJ/mol) | ΔG (A to B) (kJ/mol) | B at equilibrium (%)
- CC(=O)CC(C)C#N: CC(O)=CC(C)C#N | 48 | 49 | <1
- CC(=O)CC(C)C#N: C=C(O)CC(C)C#N | 48 | 51 | <1